Bond strengths, calculated (gas phase, 298.15 K, from a machine-learned potential, ±0.4 kcal/mol)

**CC(CO)c1ccco1**

bond	radicals formed	bond dissociation enthalpy (kcal/mol)
C-H	CC(CO)c1[c]cco1 + [H]	120.1
C-H	CC(CO)c1c[c]co1 + [H]	119.9
C-H	CC(CO)c1cc[c]o1 + [H]	119.7
C-C	C[CH]CO + [c]1ccco1	112.1
O-H	CC(C[O])c1ccco1 + [H]	105.4
C-H	[CH2]C(CO)c1ccco1 + [H]	102.8
C-O	[CH2]C(C)c1ccco1 + [OH]	96.4
C-H	CC([CH]O)c1ccco1 + [H]	96.2
C-H	C[C](CO)c1ccco1 + [H]	84.7
C-C	[CH3] + OC[CH]c1ccco1	75.9
C-C	C[CH]c1ccco1 + [CH2]O	72.1

**CC(F)CO**

bond	radicals formed	bond dissociation enthalpy (kcal/mol)
C-F	C[CH]CO + [F]	116.1
O-H	CC(F)C[O] + [H]	106.8
C-H	[CH2]C(F)CO + [H]	103.0
C-H	C[C](F)CO + [H]	99.3
C-H	CC(F)[CH]O + [H]	96.3
C-O	[CH2]C(C)F + [OH]	96.1
C-C	[CH3] + OC[CH]F	93.7
C-C	C[CH]F + [CH2]O	89.0

**CC(S)CO**

bond	radicals formed	bond dissociation enthalpy (kcal/mol)
O-H	CC(S)C[O] + [H]	106.6
C-H	[CH2]C(S)CO + [H]	100.8
C-O	[CH2]C(C)S + [OH]	95.2
C-H	C[C](S)CO + [H]	94.8
C-H	CC(S)[CH]O + [H]	94.3
S-H	CC([S])CO + [H]	87.9
C-C	[CH3] + OC[CH]S	84.8
C-C	C[CH]S + [CH2]O	82.5
C-S	C[CH]CO + [SH]	76.2

**CCC(Br)CO**

bond	radicals formed	bond dissociation enthalpy (kcal/mol)
O-H	CCC(Br)C[O] + [H]	106.2
C-H	[CH2]CC(Br)CO + [H]	102.1
C-H	CC[C](Br)CO + [H]	98.8
C-H	C[CH]C(Br)CO + [H]	95.7
C-O	[CH2]C(Br)CC + [OH]	93.4
C-H	CCC(Br)[CH]O + [H]	93.4
C-C	[CH2]C + OC[CH]Br	90.7
C-C	[CH3] + [CH2]C(Br)CO	87.8
C-C	CC[CH]Br + [CH2]O	87.7
C-Br	CC[CH]CO + [Br]	73.5

**CCCC(Br)CO**

bond	radicals formed	bond dissociation enthalpy (kcal/mol)
O-H	CCCC(Br)C[O] + [H]	106.2
C-H	[CH2]CCC(Br)CO + [H]	101.6
C-H	C[CH]CC(Br)CO + [H]	99.2
C-H	CCC[C](Br)CO + [H]	98.9
C-H	CC[CH]C(Br)CO + [H]	96.0
C-O	[CH2]C(Br)CCC + [OH]	93.6
C-H	CCCC(Br)[CH]O + [H]	93.5
C-C	[CH2]CC + OC[CH]Br	91.1
C-C	[CH3] + [CH2]CC(Br)CO	90.1
C-C	CCC[CH]Br + [CH2]O	87.5
C-C	[CH2]C + [CH2]C(Br)CO	86.9
C-Br	CCC[CH]CO + [Br]	73.6

**CCCC(CO)CC(C)=O**

bond	radicals formed	bond dissociation enthalpy (kcal/mol)
O-H	CCCC(C[O])CC(C)=O + [H]	104.9
C-H	[CH2]CCC(CO)CC(C)=O + [H]	101.5
C-H	CC[CH]C(CO)CC(C)=O + [H]	98.6
C-H	C[CH]CC(CO)CC(C)=O + [H]	98.2
C-H	CCC[C](CO)CC(C)=O + [H]	96.4
C-H	[CH2]C(=O)CC(CO)CCC + [H]	96.3
C-O	[CH2]C(CCC)CC(C)=O + [OH]	95.3
C-H	CCCC([CH]O)CC(C)=O + [H]	93.7
C-H	CCCC([CH]C(C)=O)CO + [H]	92.1
C-C	[CH3] + [CH2]CC(CO)CC(C)=O	89.2
C-C	[CH2]C + [CH2]C(CO)CC(C)=O	88.2
C-C	[CH2]CC + CC(=O)C[CH]CO	87.2
C-C	CCC[CH]CC(C)=O + [CH2]O	86.3
C-C	CCCC(CO)C[C]=O + [CH3]	85.5
C-C	[CH2]C(CO)CCC + C[C]=O	84.6
C-C	CCC[CH]CO + [CH2]C(C)=O	84.3

**CCCC(CO)SC**

bond	radicals formed	bond dissociation enthalpy (kcal/mol)
O-H	CCCC(C[O])SC + [H]	106.7
C-H	[CH2]CCC(CO)SC + [H]	101.4
C-H	C[CH]CC(CO)SC + [H]	98.6
C-H	CC[CH]C(CO)SC + [H]	97.3
C-O	[CH2]C(CCC)SC + [OH]	95.3
C-H	CCC[C](CO)SC + [H]	94.1
C-H	[CH2]SC(CO)CCC + [H]	94.0
C-H	CCCC([CH]O)SC + [H]	93.3
C-C	[CH3] + [CH2]CC(CO)SC	89.9
C-C	[CH2]C + [CH2]C(CO)SC	87.6
C-C	[CH2]CC + CS[CH]CO	83.3
C-C	CCC[CH]SC + [CH2]O	81.0
C-S	CCC[CH]CO + C[S]	74.5
C-S	CCCC([S])CO + [CH3]	73.8

**CCCC(CO)c1ccc(N)cc1**

bond	radicals formed	bond dissociation enthalpy (kcal/mol)
C-H	CCCC(CO)c1c[c]c(N)cc1 + [H]	113.1
C-H	CCCC(CO)c1[c]cc(N)cc1 + [H]	112.7
O-H	CCCC(C[O])c1ccc(N)cc1 + [H]	105.5
C-C	CCC[CH]CO + Nc1cc[c]cc1	104.3
C-N	CCCC(CO)c1cc[c]cc1 + [NH2]	104.3
C-H	[CH2]CCC(CO)c1ccc(N)cc1 + [H]	101.4
C-H	CC[CH]C(CO)c1ccc(N)cc1 + [H]	98.9
C-H	C[CH]CC(CO)c1ccc(N)cc1 + [H]	98.8
C-O	[CH2]C(CCC)c1ccc(N)cc1 + [OH]	95.6
C-H	CCCC([CH]O)c1ccc(N)cc1 + [H]	95.2
N-H	CCCC(CO)c1ccc([NH])cc1 + [H]	90.7
C-C	[CH3] + [CH2]CC(CO)c1ccc(N)cc1	89.6
C-C	[CH2]C + [CH2]C(CO)c1ccc(N)cc1	88.7
C-H	CCC[C](CO)c1ccc(N)cc1 + [H]	88.6
C-C	[CH2]CC + Nc1ccc([CH]CO)cc1	78.2
C-C	CCC[CH]c1ccc(N)cc1 + [CH2]O	74.9